## Computed heats of reaction (isolated molecules, 298.15 K, machine-learned potential, ±0.8 kcal/mol)

reaction	heat of reaction (kcal/mol)
C=Cc1cccc2cc(C(C)(O)O)[nH]c12 -> C=Cc1cccc2cc(C(C)=O)[nH]c12 + O (water)	0.3
C=Cc1cccc2cc(C(C)(C)Cl)[nH]c12 + Cl (hydrogen chloride) -> C=Cc1cccc2cc(C(C)C)[nH]c12 + ClCl (chlorine)	32.8